Bond dissociation enthalpies (calculated, gas phase, 298.15 K, some bonds left out, ±0.5 kcal/mol)

CSc1cccnc1F

bond: radicals formed | bond dissociation enthalpy (kcal/mol)
C-S: methyl radical, [CH3] + Fc1ncccc1[S] | 68.4
C-S: C[S] + Fc1[c]cccn1 | 87.0
C-F: CSc1[c]nccc1 + fluorine atom, [F] | 124.1
C-H: [CH2]Sc1cccnc1F + hydrogen atom, [H] | 95.6
C-H: CSc1[c]ccnc1F + hydrogen atom, [H] | 113.6
C-H: CSc1c[c]cnc1F + hydrogen atom, [H] | 114.4
C-H: CSc1cc[c]nc1F + hydrogen atom, [H] | 109.2

CSc1cccnc1[N+](=O)[O-]

C-S: methyl radical, [CH3] + O=[N+]([O-])c1ncccc1[S] | 69.6
C-S: C[S] + O=[N+]([O-])c1[c]cccn1 | 85.4
C-H: [CH2]Sc1cccnc1[N+](=O)[O-] + hydrogen atom, [H] | 93.8
C-H: CSc1[c]ccnc1[N+](=O)[O-] + hydrogen atom, [H] | 113.7
C-H: CSc1c[c]cnc1[N+](=O)[O-] + hydrogen atom, [H] | 114.0
C-H: CSc1cc[c]nc1[N+](=O)[O-] + hydrogen atom, [H] | 109.6
C-N: CSc1[c]nccc1 + O=[N+][O-] | 62.1

CSc1ncccc1-c1ccccc1

C-S: methyl radical, [CH3] + [S]c1ncccc1-c1ccccc1 | 74.5
C-S: C[S] + [c]1ncccc1-c1ccccc1 | 82.8
C-C: CSc1[c]cccn1 + phenyl radical, [c]1ccccc1 | 117.8
C-H: [CH2]Sc1ncccc1-c1ccccc1 + hydrogen atom, [H] | 94.7
C-H: CSc1n[c]ccc1-c1ccccc1 + hydrogen atom, [H] | 107.6
C-H: CSc1nc[c]cc1-c1ccccc1 + hydrogen atom, [H] | 113.9
C-H: CSc1ncc[c]c1-c1ccccc1 + hydrogen atom, [H] | 112.5
C-H: CSc1ncccc1-c1[c]cccc1 + hydrogen atom, [H] | 112.3
C-H: CSc1ncccc1-c1c[c]ccc1 + hydrogen atom, [H] | 112.6
C-H: CSc1ncccc1-c1cc[c]cc1 + hydrogen atom, [H] | 112.9

CSc1ncccc1C=O

C-S: methyl radical, [CH3] + O=Cc1cccnc1[S] | 73.0
C-S: C[S] + O=Cc1[c]nccc1 | 83.5
C-C: CSc1[c]cccn1 + formyl radical, [CH]=O | 98.0
C-H: [CH2]Sc1ncccc1C=O + hydrogen atom, [H] | 95.1
C-H: CSc1n[c]ccc1C=O + hydrogen atom, [H] | 107.1
C-H: CSc1nc[c]cc1C=O + hydrogen atom, [H] | 114.3
C-H: CSc1ncc[c]c1C=O + hydrogen atom, [H] | 112.6
C-H: CSc1ncccc1[C]=O + hydrogen atom, [H] | 90.4

CSc1ncccc1NC(C)=O

C-S: methyl radical, [CH3] + CC(=O)Nc1cccnc1[S] | 68.8
C-S: C[S] + CC(=O)Nc1[c]nccc1 | 83.7
C-N: CSc1[c]cccn1 + CC([NH])=O | 111.2
C-N: CSc1ncccc1[NH] + acetyl radical, C[C]=O | 81.9
C-C: CSc1ncccc1N[C]=O + methyl radical, [CH3] | 88.8
C-H: [CH2]Sc1ncccc1NC(C)=O + hydrogen atom, [H] | 95.2
C-H: CSc1n[c]ccc1NC(C)=O + hydrogen atom, [H] | 108.6
C-H: CSc1nc[c]cc1NC(C)=O + hydrogen atom, [H] | 113.8
C-H: CSc1ncc[c]c1NC(C)=O + hydrogen atom, [H] | 112.8
N-H: CSc1ncccc1[N]C(C)=O + hydrogen atom, [H] | 95.0
C-H: [CH2]C(=O)Nc1cccnc1SC + hydrogen atom, [H] | 97.9

CSc1ncccc1S(C)(=O)=O

C-S: methyl radical, [CH3] + CS(=O)(=O)c1cccnc1[S] | 75.6
C-S: C[S] + CS(=O)(=O)c1[c]nccc1 | 84.6
C-S: CSc1[c]cccn1 + C[S](=O)=O | 81.3
C-S: CSc1ncccc1[S](=O)=O + methyl radical, [CH3] | 73.0
C-H: [CH2]Sc1ncccc1S(C)(=O)=O + hydrogen atom, [H] | 95.4
C-H: CSc1n[c]ccc1S(C)(=O)=O + hydrogen atom, [H] | 107.7
C-H: CSc1nc[c]cc1S(C)(=O)=O + hydrogen atom, [H] | 114.6
C-H: CSc1ncc[c]c1S(C)(=O)=O + hydrogen atom, [H] | 114.5

Cc1cccnc1-c1ccccc1

C-C: methyl radical, [CH3] + [c]1cccnc1-c1ccccc1 | 100.2
C-C: Cc1[c]nccc1 + phenyl radical, [c]1ccccc1 | 111.3
C-H: [CH2]c1cccnc1-c1ccccc1 + hydrogen atom, [H] | 89.6
C-H: Cc1[c]ccnc1-c1ccccc1 + hydrogen atom, [H] | 111.7
C-H: Cc1c[c]cnc1-c1ccccc1 + hydrogen atom, [H] | 113.2
C-H: Cc1cc[c]nc1-c1ccccc1 + hydrogen atom, [H] | 107.0
C-H: Cc1cccnc1-c1[c]cccc1 + hydrogen atom, [H] | 110.8
C-H: Cc1cccnc1-c1c[c]ccc1 + hydrogen atom, [H] | 112.5
C-H: Cc1cccnc1-c1cc[c]cc1 + hydrogen atom, [H] | 112.8

Cc1cccnc1Br

C-C: methyl radical, [CH3] + Brc1[c]cccn1 | 106.0
C-Br: Cc1[c]nccc1 + bromine atom, [Br] | 77.9
C-H: [CH2]c1cccnc1Br + hydrogen atom, [H] | 90.7
C-H: Cc1[c]ccnc1Br + hydrogen atom, [H] | 112.2
C-H: Cc1c[c]cnc1Br + hydrogen atom, [H] | 113.8
C-H: Cc1cc[c]nc1Br + hydrogen atom, [H] | 108.6